Calculated positions (Å), relaxed molecules. Atoms in the order of the SMILES, hydrogens last

## CC(=O)NC1=CCC[C@@H]1C(=O)O

23
CC(=O)NC1=CCC[C@@H]1C(=O)O
C -2.527 -2.507 -0.237
C -1.567 -1.466 0.270
O -1.443 -1.256 1.472
N -0.862 -0.809 -0.685
C 0.020 0.277 -0.538
C 0.550 0.931 -1.578
C 1.473 2.025 -1.127
C 1.118 2.168 0.363
C 0.534 0.811 0.785
C 1.621 -0.115 1.337
O 2.795 0.097 1.185
O 1.185 -1.192 1.993
H -2.563 -2.572 -1.322
H -3.517 -2.270 0.144
H -2.235 -3.471 0.172
H -1.047 -1.079 -1.635
H 0.367 0.681 -2.614
H 2.516 1.730 -1.259
H 1.319 2.953 -1.676
H 1.972 2.440 0.976
H 0.342 2.924 0.476
H -0.260 0.905 1.522
H 0.207 -1.206 1.978

## CC(=O)C[C@H]1C=C[C@@H]([Si](C)(C)C)C=C1

34
CC(=O)C[C@H]1C=C[C@@H]([Si](C)(C)C)C=C1
C 1.859 -2.680 -3.069
C 2.432 -1.839 -1.958
O 3.401 -2.195 -1.324
C 1.730 -0.526 -1.686
C 2.122 0.127 -0.357
C 1.590 1.530 -0.286
C 0.651 1.927 0.576
C 0.002 1.016 1.569
Si -1.830 0.747 1.142
C -2.692 2.406 1.131
C -1.974 -0.061 -0.534
C -2.594 -0.354 2.443
C 0.720 -0.293 1.674
C 1.660 -0.695 0.813
H 1.671 -2.073 -3.955
H 2.534 -3.495 -3.307
H 0.898 -3.085 -2.747
H 0.649 -0.678 -1.735
H 1.978 0.139 -2.521
H 3.216 0.159 -0.341
H 2.008 2.247 -0.984
H 0.328 2.962 0.564
H -0.016 1.502 2.553
H -2.606 2.901 2.100
H -2.269 3.068 0.375
H -3.754 2.288 0.912
H -1.534 0.566 -1.311
H -3.021 -0.232 -0.791
H -1.463 -1.025 -0.543
H -3.660 -0.492 2.254
H -2.130 -1.340 2.453
H -2.490 0.077 3.441
H 0.448 -0.942 2.497
H 2.139 -1.656 0.950

## CC(C)[C@@H]1CC[C@H]([S@](C)=O)C1=O

28
CC(C)[C@@H]1CC[C@H]([S@](C)=O)C1=O
C 1.786 2.744 0.240
C 1.486 1.291 0.586
C 0.698 1.198 1.888
C 0.783 0.595 -0.577
C -0.622 1.060 -0.973
C -1.197 -0.127 -1.757
C -0.696 -1.349 -0.995
S -1.868 -1.708 0.377
C -1.239 -3.352 0.716
O -3.202 -1.867 -0.245
C 0.625 -0.905 -0.379
O 1.405 -1.630 0.193
H 2.365 2.822 -0.681
H 2.354 3.222 1.037
H 0.863 3.310 0.106
H 2.432 0.763 0.730
H 1.279 1.621 2.707
H -0.237 1.757 1.829
H 0.463 0.166 2.146
H 1.425 0.683 -1.465
H -1.226 1.239 -0.082
H -0.613 1.977 -1.557
H -0.782 -0.147 -2.766
H -2.282 -0.116 -1.837
H -0.606 -2.263 -1.581
H -0.172 -3.285 0.925
H -1.784 -3.731 1.576
H -1.436 -3.969 -0.159

## OB(O)/C=C/CS

14
OB(O)/C=C/CS
O 1.552 -2.093 0.170
B 0.746 -1.646 -0.831
O 0.619 -2.430 -1.946
C 0.017 -0.281 -0.664
C 0.127 0.454 0.449
C -0.552 1.767 0.662
S -1.806 1.557 1.975
H 1.941 -2.943 -0.042
H 0.034 -2.059 -2.605
H -0.609 0.112 -1.464
H 0.729 0.086 1.272
H 0.165 2.512 1.001
H -1.028 2.109 -0.253
H -1.934 2.853 2.276

## Nc1cc(C(F)(F)F)no1

13
Nc1cc(C(F)(F)F)no1
N -1.921 -1.510 1.146
C -1.051 -0.599 0.615
C 0.154 -0.704 -0.016
C 0.426 0.637 -0.364
C 1.628 1.158 -1.093
F 2.453 0.147 -1.388
F 2.311 2.037 -0.364
F 1.295 1.753 -2.237
N -0.502 1.478 0.011
O -1.457 0.676 0.646
H -2.575 -1.125 1.805
H -1.500 -2.368 1.454
H 0.740 -1.580 -0.214

## C=C(C)[C@@H]1C[C@@H]1C(F)(F)F

19
C=C(C)[C@@H]1C[C@@H]1C(F)(F)F
C -1.045 -0.932 1.631
C -0.886 0.079 0.778
C -0.949 1.515 1.207
C -0.693 -0.144 -0.683
C -0.043 -1.372 -1.239
C 0.644 -0.042 -1.381
C 1.918 0.210 -0.652
F 2.970 -0.184 -1.387
F 2.095 1.519 -0.404
F 1.997 -0.426 0.518
H -1.008 -1.961 1.302
H -1.209 -0.749 2.684
H -1.739 2.043 0.668
H -0.012 2.027 0.982
H -1.144 1.599 2.273
H -1.492 0.274 -1.285
H 0.391 -2.056 -0.526
H -0.447 -1.824 -2.131
H 0.652 0.425 -2.354